# Calculated isomers (isolated molecules, 298.15 K, ±0.6 kcal/mol)

## C10H16O2

{"isomer": "C=C(C)C(=O)CC(=O)C(C)(C)C", "relative_enthalpy_kcal_per_mol": 1.9}
{"isomer": "C=CC[C@@H]1CC[C@@H](C(=O)OC)C1", "relative_enthalpy_kcal_per_mol": 0.0}

## C15H13NO

{"isomer": "N#Cc1ccc(/C=C/C=C/C=C/[C@@H]2CO2)cc1", "relative_enthalpy_kcal_per_mol": 42.1}
{"isomer": "COc1ccc(C=C=Cc2ccncc2)cc1", "relative_enthalpy_kcal_per_mol": 26.6}
{"isomer": "C(=C/C=C/c1ccco1)/C=C/c1ccncc1", "relative_enthalpy_kcal_per_mol": 25.0}
{"isomer": "CC(=O)/C=C/C=C/C=C/c1ccc(C#N)cc1", "relative_enthalpy_kcal_per_mol": 11.3}
{"isomer": "O=C=C(Cc1ccccc1)Cc1ccncc1", "relative_enthalpy_kcal_per_mol": 3.6}
{"isomer": "Cc1ccc(C(=C=O)Cc2ccncc2)cc1", "relative_enthalpy_kcal_per_mol": 0.0}